Heats of reaction (computed, isolated molecules, 298.15 K, from a machine-learned potential, ±0.6 kcal/mol)

reaction: type; heat of reaction (kcal/mol); Gibbs energy of reaction (kcal/mol); log10 K
- OCCc1ccns1 ⇌ C=Cc1ccns1 + O: loss of water; 7.2; -4.1; 3.0
- OCCc1ccns1 + ClCl ⇌ OCC(Cl)c1ccns1 + Cl: chlorination of a saturated carbon; -28.4; -27.7; 20.3